# Conformers, computed (gas phase, atoms numbered as in the SMILES, hydrogens last, machine-learned potential, ±0.4 kJ/mol)

## S/N=C/C=C\Cc1ccccc1

conformer,shape,relative energy (kJ/mol)
1,H13-S1-N2-C3 180°; N2-C3-C4-C5 -179°; C4-C5-C6-C7 -114°; C5-C6-C7-C8 -122°,0.0
2,H13-S1-N2-C3 180°; N2-C3-C4-C5 -180°; C4-C5-C6-C7 111°; C5-C6-C7-C8 123°,0.0
3,H13-S1-N2-C3 -179°; N2-C3-C4-C5 -180°; C4-C5-C6-C7 -119°; C5-C6-C7-C8 -120°,0.1
4,H13-S1-N2-C3 180°; N2-C3-C4-C5 -179°; C4-C5-C6-C7 -121°; C5-C6-C7-C8 -111°,0.3
5,H13-S1-N2-C3 -179°; N2-C3-C4-C5 -179°; C4-C5-C6-C7 86°; C5-C6-C7-C8 62°,4.9

## S/N=C\C=C/Cc1ccccc1

conformer,shape,relative energy (kJ/mol)
1,H13-S1-N2-C3 180°; N2-C3-C4-C5 -178°; C4-C5-C6-C7 115°; C5-C6-C7-C8 -65°,0.0
2,H13-S1-N2-C3 179°; N2-C3-C4-C5 175°; C4-C5-C6-C7 117°; C5-C6-C7-C8 119°,0.0
3,H13-S1-N2-C3 180°; N2-C3-C4-C5 178°; C4-C5-C6-C7 -117°; C5-C6-C7-C8 -103°,0.3
4,H13-S1-N2-C3 -179°; N2-C3-C4-C5 -175°; C4-C5-C6-C7 113°; C5-C6-C7-C8 103°,0.4

## S/N=C\C=C\Cc1ccccc1

conformer,shape,relative energy (kJ/mol)
1,H13-S1-N2-C3 180°; N2-C3-C4-C5 180°; C4-C5-C6-C7 0°; C5-C6-C7-C8 -89°,0.0
2,H13-S1-N2-C3 -180°; N2-C3-C4-C5 180°; C4-C5-C6-C7 -119°; C5-C6-C7-C8 -119°,1.5
3,H13-S1-N2-C3 -180°; N2-C3-C4-C5 -178°; C4-C5-C6-C7 -115°; C5-C6-C7-C8 65°,1.6
4,H13-S1-N2-C3 -174°; N2-C3-C4-C5 -17°; C4-C5-C6-C7 -2°; C5-C6-C7-C8 -85°,13.1

## S/N=C/C=C\c1ccccc1

conformer,shape,relative energy (kJ/mol)
1,H12-S1-N2-C3 179°; N2-C3-C4-C5 174°; C4-C5-C6-C7 -42°,0.0
2,H12-S1-N2-C3 0°; N2-C3-C4-C5 176°; C4-C5-C6-C7 -42°,1.8
3,H12-S1-N2-C3 -180°; N2-C3-C4-C5 28°; C4-C5-C6-C7 -146°,20.8

## S/N=C\C=C\c1ccccc1

conformer,shape,relative energy (kJ/mol)
1,H12-S1-N2-C3 180°; N2-C3-C4-C5 -179°; C4-C5-C6-C7 1°,0.0
2,H12-S1-N2-C3 -176°; N2-C3-C4-C5 -11°; C4-C5-C6-C7 169°,13.7
3,H12-S1-N2-C3 -5°; N2-C3-C4-C5 -46°; C4-C5-C6-C7 -12°,24.3

## [SiH3]/C=C/C=N/[C@H]1CO1

conformer,shape,relative energy (kJ/mol)
1,C2-C3-C4-N5 180°; C4-N5-C6-C7 -78°,0.0
2,C2-C3-C4-N5 179°; C4-N5-C6-C7 150°,6.2
3,C2-C3-C4-N5 -2°; C4-N5-C6-C7 -78°,10.6
4,C2-C3-C4-N5 -1°; C4-N5-C6-C7 150°,16.2